Conformers, computed (gas phase, atoms numbered as in the SMILES, hydrogens last, machine-learned potential, ±0.1 kcal/mol)

CO/C=C(/c1nnsn1)[C@@](C)(C(F)F)N1[C@@H](C(C)=O)OC[C@H]1NO:

conformer: shape | relative energy (kcal/mol)
1: C1-O2-C3-C4 -163°; C3-C4-C5-N6 37°; C3-C4-C10-C11 -169°; C4-C10-C12-F13 -171°; C4-C10-N15-C16 175°; hydrogen bond O24-H···O19 2.14 Å | 0.00
2: C1-O2-C3-C4 -157°; C3-C4-C5-N6 134°; C3-C4-C10-C11 150°; C4-C10-C12-F13 180°; C4-C10-N15-C16 57°; hydrogen bond O24-H···N15 2.25 Å; hydrogen bond O24-H···O19 2.22 Å | 2.32
3: C1-O2-C3-C4 -178°; C3-C4-C5-N6 123°; C3-C4-C10-C11 17°; C4-C10-C12-F13 -60°; C4-C10-N15-C16 -179°; hydrogen bond O24-H···N6 2.02 Å | 2.38
4: C1-O2-C3-C4 166°; C3-C4-C5-N6 -13°; C3-C4-C10-C11 -130°; C4-C10-C12-F13 -67°; C4-C10-N15-C16 -55°; hydrogen bond O24-H···O19 2.03 Å | 2.56
5: C1-O2-C3-C4 165°; C3-C4-C5-N6 77°; C3-C4-C10-C11 58°; C4-C10-C12-F13 52°; C4-C10-N15-C16 -58°; hydrogen bond O24-H···N15 2.17 Å; hydrogen bond O24-H···O19 2.19 Å | 2.95

CO/C=C(/c1nnsn1)[C@@](C)(C(F)F)N1[C@@H](NO)CO[C@@H]1C(C)=O:

1: C1-O2-C3-C4 175°; C3-C4-C5-N6 125°; C3-C4-C10-C11 -176°; C4-C10-C12-F13 -61°; C4-C10-N15-C16 33°; hydrogen bond O18-H···N9 2.28 Å | 0.00
2: C1-O2-C3-C4 -166°; C3-C4-C5-N6 30°; C3-C4-C10-C11 -152°; C4-C10-C12-F13 85°; C4-C10-N15-C16 164° | 1.06
3: C1-O2-C3-C4 -170°; C3-C4-C5-N6 -141°; C3-C4-C10-C11 -17°; C4-C10-C12-F13 -55°; C4-C10-N15-C16 -155°; hydrogen bond O18-H···N6 2.20 Å | 6.36
4: C1-O2-C3-C4 165°; C3-C4-C5-N6 -111°; C3-C4-C10-C11 -135°; C4-C10-C12-F13 -56°; C4-C10-N15-C16 -51°; hydrogen bond N17-H···N6 2.29 Å | 6.86
5: C1-O2-C3-C4 -175°; C3-C4-C5-N6 35°; C3-C4-C10-C11 19°; C4-C10-C12-F13 -59°; C4-C10-N15-C16 48° | 7.34

CO/C=C(/c1nnsn1)[C@@](C)(C(F)F)N1[C@H](NO)CO[C@H]1C(C)=O:

1: C1-O2-C3-C4 164°; C3-C4-C5-N6 -2°; C3-C4-C10-C11 15°; C4-C10-C12-F13 -167°; C4-C10-N15-C16 -153° | 0.00
2: C1-O2-C3-C4 156°; C3-C4-C5-N6 138°; C3-C4-C10-C11 7°; C4-C10-C12-F13 -60°; C4-C10-N15-C16 -107° | 0.00
3: C1-O2-C3-C4 -162°; C3-C4-C5-N6 -167°; C3-C4-C10-C11 -124°; C4-C10-C12-F13 -66°; C4-C10-N15-C16 167°; hydrogen bond O18-H···N6 2.15 Å; hydrogen bond O18-H···N15 2.29 Å | 0.18
4: C1-O2-C3-C4 -178°; C3-C4-C5-N6 27°; C3-C4-C10-C11 -12°; C4-C10-C12-F13 -59°; C4-C10-N15-C16 75° | 1.74
5: C1-O2-C3-C4 158°; C3-C4-C5-N6 -24°; C3-C4-C10-C11 2°; C4-C10-C12-F13 -57°; C4-C10-N15-C16 -120°; hydrogen bond O18-H···O20 2.25 Å | 3.40

C=C(C)C1=CCC[C@@H]1SC:

1: C1-C2-C4-C5 -179°; C7-C8-S9-C10 -62° | 0.00
2: C1-C2-C4-C5 178°; C7-C8-S9-C10 75° | 0.00
3: C1-C2-C4-C5 35°; C7-C8-S9-C10 -62° | 1.54
4: C1-C2-C4-C5 -171°; C7-C8-S9-C10 -162° | 1.63
5: C1-C2-C4-C5 32°; C7-C8-S9-C10 76° | 2.36